Computed bond strengths (gas phase, 298.15 K, from a machine-learned potential, ±0.5 kcal/mol)

C=CC=CC=CC=C

bond: radicals formed; bond dissociation enthalpy (kcal/mol)
- C-H: C=[C]C=CC=CC=C + hydrogen atom, [H]; 93.3
- C-H: C=CC=[C]C=CC=C + hydrogen atom, [H]; 99.5
- C-H: C=C[C]=CC=CC=C + hydrogen atom, [H]; 104.0
- C-H: [CH]=CC=CC=CC=C + hydrogen atom, [H]; 111.8
- C-C: vinyl radical, [CH]=C + [CH]=CC=CC=C; 117.8
- C-C: [CH]=CC=C + [CH]=CC=C; 119.9

C=CC=CC=CC=O

- C-H: C=CC=CC=C[C]=O + hydrogen atom, [H]; 90.4
- C-H: C=[C]C=CC=CC=O + hydrogen atom, [H]; 95.4
- C-C: [CH]=CC=CC=C + formyl radical, [CH]=O; 99.2
- C-H: C=CC=C[C]=CC=O + hydrogen atom, [H]; 100.6
- C-H: C=CC=[C]C=CC=O + hydrogen atom, [H]; 101.2
- C-H: C=C[C]=CC=CC=O + hydrogen atom, [H]; 103.9
- C-H: [CH]=CC=CC=CC=O + hydrogen atom, [H]; 112.0
- C-H: C=CC=CC=[C]C=O + hydrogen atom, [H]; 113.5
- C-C: vinyl radical, [CH]=C + [CH]=CC=CC=O; 118.2
- C-C: [CH]=CC=C + [CH]=CC=O; 120.4

C=CC=CC=CCC

- C-C: [CH2]C=CC=CC=C + methyl radical, [CH3]; 66.9
- C-H: C=CC=CC=C[CH]C + hydrogen atom, [H]; 76.2
- C-H: C=CC=C[C]=CCC + hydrogen atom, [H]; 97.0
- C-H: C=[C]C=CC=CCC + hydrogen atom, [H]; 98.2
- C-C: [CH]=CC=CC=C + ethyl radical, [CH2]C; 101.3
- C-H: [CH2]CC=CC=CC=C + hydrogen atom, [H]; 101.6
- C-H: C=C[C]=CC=CCC + hydrogen atom, [H]; 103.8
- C-H: C=CC=[C]C=CCC + hydrogen atom, [H]; 103.9
- C-H: C=CC=CC=[C]CC + hydrogen atom, [H]; 108.8
- C-H: [CH]=CC=CC=CCC + hydrogen atom, [H]; 111.8
- C-C: vinyl radical, [CH]=C + [CH]=CC=CCC; 117.5
- C-C: [CH]=CC=C + [CH]=CCC; 118.6